Computed proton affinities of CN(C)c1cc(O)cc(-c2ccccc2)n1 (isolated molecules, 298.15 K, machine-learned potential, ±0.03 eV)

| ion formed | atom | proton affinity (eV) |
| --- | --- | --- |
| CN(C)c1cc(O)cc(-c2ccccc2)[nH+]1 | N | 10.347 |
| C[NH+](C)c1cc(O)cc(-c2ccccc2)n1 | N | 9.796 |
| CN(C)c1cc([OH2+])cc(-c2ccccc2)n1 | O | 7.806 |